**Enthalpies of homolysis of CC(=O)NCNC(=O)C(N)Cc1ccccc1, computed (isolated molecules, 298.15 K, ±0.03 eV)**

bond	radicals formed	enthalpy of homolysis (eV)
C-H	CC(=O)NCNC(=O)C(N)Cc1[c]cccc1 + [H]	4.905
C-H	CC(=O)NCNC(=O)C(N)Cc1cc[c]cc1 + [H]	4.866
C-H	CC(=O)NCNC(=O)C(N)Cc1c[c]ccc1 + [H]	4.850
N-H	CC(=O)NC[N]C(=O)C(N)Cc1ccccc1 + [H]	4.828
N-H	CC(=O)[N]CNC(=O)C(N)Cc1ccccc1 + [H]	4.739
C-C	[CH2]C(N)C(=O)NCNC(C)=O + [c]1ccccc1	4.517
C-N	CC(=O)NC[NH] + NC([C]=O)Cc1ccccc1	4.343
N-H	CC(=O)NCNC(=O)C([NH])Cc1ccccc1 + [H]	4.325
C-H	[CH2]C(=O)NCNC(=O)C(N)Cc1ccccc1 + [H]	4.260
C-N	C[C]=O + [NH]CNC(=O)C(N)Cc1ccccc1	4.246
C-N	[CH2]NC(C)=O + [NH]C(=O)C(N)Cc1ccccc1	4.158
C-H	CC(=O)N[CH]NC(=O)C(N)Cc1ccccc1 + [H]	4.031
C-N	CC([NH])=O + [CH2]NC(=O)C(N)Cc1ccccc1	3.966
C-C	[CH3] + NC(Cc1ccccc1)C(=O)NCN[C]=O	3.929
C-H	CC(=O)NCNC(=O)C(N)[CH]c1ccccc1 + [H]	3.867
C-C	CC(=O)NCN[C]=O + N[CH]Cc1ccccc1	3.619
C-H	CC(=O)NCNC(=O)[C](N)Cc1ccccc1 + [H]	3.604
C-N	CC(=O)NCNC(=O)[CH]Cc1ccccc1 + [NH2]	3.560
C-C	CC(=O)NCNC(=O)[CH]N + [CH2]c1ccccc1	2.812